**Isomers, calculated (isolated molecules, 298.15 K)**

**C10H13NS (±0.9 kJ/mol)**

{"isomer": "C=CCC/C(=N\\C)c1cccs1", "enthalpy_above_the_lowest_of_these_kj_per_mol": 0.0}
{"isomer": "C=CCC/C(=N/C)c1cccs1", "enthalpy_above_the_lowest_of_these_kj_per_mol": 6.0}

**C11H12O3 (±1 kJ/mol)**

{"isomer": "CO[C@H]1C[C@H](c2ccccc2)C(=O)O1", "enthalpy_above_the_lowest_of_these_kj_per_mol": 0.0}
{"isomer": "CO[C@H]1C[C@@H](c2ccccc2)C(=O)O1", "enthalpy_above_the_lowest_of_these_kj_per_mol": 6.5}

**C5H7NO (±0.7 kJ/mol)**

{"isomer": "C#CC/C(C)=N\\O", "enthalpy_above_the_lowest_of_these_kj_per_mol": 0.0}
{"isomer": "C#CC/C(C)=N/O", "enthalpy_above_the_lowest_of_these_kj_per_mol": 0.5}

**C10H10BNO2 (±3 kJ/mol)**

{"isomer": "OB(O)c1ccc(-c2ccccc2)[nH]1", "enthalpy_above_the_lowest_of_these_kj_per_mol": 0.0}
{"isomer": "COC(=O)CBc1ccc(C#N)cc1", "enthalpy_above_the_lowest_of_these_kj_per_mol": 364.1}
{"isomer": "COC(=O)BCc1ccc(C#N)cc1", "enthalpy_above_the_lowest_of_these_kj_per_mol": 401.5}
{"isomer": "C#CCBCc1ccc([N+](=O)[O-])cc1", "enthalpy_above_the_lowest_of_these_kj_per_mol": 784.4}